## Calculated conformers of COC(=O)CC(=N)CN (isolated molecules, atoms numbered as in the SMILES, hydrogens last, ±0.4 kJ/mol)

| conformer | shape | ΔE (kJ/mol) |
| --- | --- | --- |
| 1 | C1-O2-C3-O4 0°; O2-C3-C5-C6 -177°; C3-C5-C6-N7 -103°; C5-C6-C8-N9 -30°; C6-C8-N9-H18 172° | 0.0 |
| 2 | C1-O2-C3-O4 0°; O2-C3-C5-C6 -180°; C3-C5-C6-N7 0°; C5-C6-C8-N9 180°; C6-C8-N9-H18 -55°; hydrogen bond N7-H···O4 2.04 Å | 1.4 |
| 3 | C1-O2-C3-O4 -1°; O2-C3-C5-C6 -161°; C3-C5-C6-N7 -104°; C5-C6-C8-N9 -38°; C6-C8-N9-H18 -71° | 1.6 |
| 4 | C1-O2-C3-O4 1°; O2-C3-C5-C6 96°; C3-C5-C6-N7 -93°; C5-C6-C8-N9 -174°; C6-C8-N9-H18 -50° | 1.7 |
| 5 | C1-O2-C3-O4 0°; O2-C3-C5-C6 -179°; C3-C5-C6-N7 -107°; C5-C6-C8-N9 -172°; C6-C8-N9-H18 69° | 2.1 |